Computed positions (Å), relaxed molecules. Atoms in the order of the SMILES, hydrogens last

C1: at (2.538, 0.086, -1.811)
P2: at (0.751, -0.330, -1.779)
C3: at (0.038, 1.327, -2.128)
C4: at (0.455, -0.482, 0.056)
C5: at (0.728, 0.772, 0.830)
C6: at (-0.097, 1.276, 1.752)
C7: at (-1.362, 0.590, 2.176)
C8: at (-1.348, -0.872, 1.755)
C9: at (-0.966, -1.008, 0.290)
N10: at (-1.024, -2.412, -0.104)
H11: at (2.784, 0.965, -1.216)
H12: at (3.114, -0.764, -1.447)
H13: at (2.835, 0.273, -2.843)
H14: at (-1.041, 1.301, -1.978)
H15: at (0.223, 1.569, -3.174)
H16: at (0.462, 2.109, -1.498)
H17: at (1.146, -1.273, 0.373)
H18: at (1.649, 1.301, 0.613)
H19: at (0.163, 2.209, 2.238)
H20: at (-1.478, 0.672, 3.257)
H21: at (-2.226, 1.102, 1.739)
H22: at (-2.326, -1.330, 1.923)
H23: at (-0.621, -1.429, 2.351)
H24: at (-1.660, -0.378, -0.289)
H25: at (-0.767, -2.508, -1.079)
H26: at (-1.969, -2.761, -0.010)

Bonds of each atom but hydrogen, with their lengths:
C1: P2 1.835, H11 1.090, H12 1.089, H13 1.090
P2: C1 1.835, C3 1.837, C4 1.865
C3: P2 1.837, H14 1.090, H15 1.089, H16 1.090
C4: P2 1.865, C5 1.499, C9 1.533, H17 1.097
C5: C4 1.499, C6 1.336, H18 1.084
C6: C5 1.336, C7 1.500, H19 1.084
C7: C6 1.500, C8 1.521, H20 1.090, H21 1.095
C8: C7 1.521, C9 1.520, H22 1.093, H23 1.093
C9: C4 1.533, C8 1.520, N10 1.459, H24 1.102
N10: C9 1.459, H25 1.013, H26 1.012

Double bond: C5=C6

SMILES: CP(C)[C@H]1C=CCC[C@@H]1N

---

O1: at (-1.910, 0.924, 0.509)
C2: at (-1.102, 0.094, 0.213)
C3: at (-1.300, -1.396, 0.297)
C4: at (-2.637, -1.740, 0.885)
C5: at (-2.771, -1.845, 2.374)
C6: at (-2.811, -3.087, 1.524)
O7: at (0.107, 0.555, -0.256)
N8: at (1.015, -0.464, -0.597)
C9: at (2.096, 0.051, -1.059)
C10: at (2.439, 1.437, -1.250)
C11: at (1.840, 2.646, -1.035)
C12: at (2.771, 3.633, -1.464)
C13: at (3.863, 2.959, -1.907)
O14: at (3.686, 1.624, -1.786)
H15: at (-0.488, -1.825, 0.886)
H16: at (-1.177, -1.810, -0.705)
H17: at (-3.488, -1.335, 0.360)
H18: at (-3.691, -1.506, 2.824)
H19: at (-1.885, -1.671, 2.966)
H20: at (-3.758, -3.590, 1.401)
H21: at (-1.951, -3.741, 1.551)
H22: at (2.842, -0.679, -1.342)
H23: at (0.859, 2.795, -0.623)
H24: at (2.645, 4.701, -1.446)
H25: at (4.804, 3.272, -2.320)

Bonds of each atom but hydrogen, with their lengths:
O1: C2 1.196
C2: O1 1.196, C3 1.505, O7 1.376
C3: C2 1.505, C4 1.501, H15 1.091, H16 1.091
C4: C3 1.501, C5 1.499, C6 1.501, H17 1.079
C5: C4 1.499, C6 1.506, H18 1.079, H19 1.080
C6: C4 1.501, C5 1.506, H20 1.079, H21 1.081
O7: C2 1.376, N8 1.407
N8: O7 1.407, C9 1.283
C9: N8 1.283, C10 1.441, H22 1.081
C10: C9 1.441, C11 1.366, O14 1.370
C11: C10 1.366, C12 1.423, H23 1.074
C12: C11 1.423, C13 1.358, H24 1.076
C13: C12 1.358, O14 1.352, H25 1.074
O14: C10 1.370, C13 1.352

Double bonds: O1=C2, N8=C9
Aromatic bonds: C10:C11, C10:O14, C11:C12, C12:C13, C13:O14

SMILES: O=C(CC1CC1)O/N=C\c1ccco1

---

C1: at (2.494, -0.914, -0.037)
C2: at (1.826, -1.070, -1.179)
C3: at (0.591, -1.896, -1.299)
S4: at (-0.875, -0.898, -1.704)
C5: at (-0.951, 0.081, -0.261)
C6: at (-1.699, 1.179, -0.150)
C7: at (-1.820, 1.991, 1.113)
C8: at (-0.983, 1.482, 2.199)
N9: at (-0.311, 1.056, 3.036)
H10: at (2.171, -1.404, 0.874)
H11: at (3.376, -0.296, 0.018)
H12: at (2.152, -0.559, -2.077)
H13: at (0.661, -2.607, -2.121)
H14: at (0.395, -2.452, -0.382)
H15: at (-0.360, -0.272, 0.576)
H16: at (-2.277, 1.541, -0.991)
H17: at (-2.855, 2.008, 1.461)
H18: at (-1.537, 3.028, 0.924)

Bonds of each atom but hydrogen, with their lengths:
C1: C2 1.332, H10 1.084, H11 1.078
C2: C1 1.332, C3 1.491, H12 1.083
C3: C2 1.491, S4 1.819, H13 1.089, H14 1.090
S4: C3 1.819, C5 1.745
C5: S4 1.745, C6 1.333, H15 1.084
C6: C5 1.333, C7 1.506, H16 1.083
C7: C6 1.506, C8 1.463, H17 1.092, H18 1.091
C8: C7 1.463, N9 1.155
N9: C8 1.155

Double bonds: C1=C2, C5=C6
Triple bond: C8#N9

SMILES: C=CCS/C=C/CC#N

---

N1: at (1.370, 0.786, 0.991)
S2: at (1.202, -0.101, -0.386)
O3: at (1.241, -1.486, -0.028)
O4: at (2.104, 0.444, -1.350)
C5: at (-0.449, 0.261, -0.881)
Si6: at (-1.742, -0.543, 0.234)
H7: at (1.460, 0.190, 1.801)
H8: at (2.139, 1.436, 0.903)
H9: at (-0.547, 1.344, -0.921)
H10: at (-0.531, -0.131, -1.896)
H11: at (-1.376, -0.338, 1.645)
H12: at (-1.841, -1.978, -0.070)
H13: at (-3.031, 0.116, -0.042)

Bonds of each atom but hydrogen, with their lengths:
N1: S2 1.647, H7 1.010, H8 1.011
S2: N1 1.647, O3 1.431, O4 1.428, C5 1.761
O3: S2 1.431
O4: S2 1.428
C5: S2 1.761, Si6 1.887, H9 1.088, H10 1.091
Si6: C5 1.887, H11 1.472, H12 1.470, H13 1.474

Double bonds: S2=O3, S2=O4

SMILES: NS(=O)(=O)C[SiH3]